Computed geometry and vibrations of NC(CC=O)CC=O, C5H9NO2 (isolated molecules, Å, at the energy minimum)

Frequencies (harmonic, cm-1): 74, 96, 146, 160, 202, 208, 325, 331, 376, 442, 654, 698, 728, 772, 875, 910, 927, 984, 1000, 1058, 1112, 1152, 1220, 1256, 1274, 1335, 1348, 1403, 1419, 1423, 1439, 1456, 1456, 1662, 1777, 1779, 2927, 2936, 3012, 3017, 3030, 3056, 3082, 3498, 3581
Zero-point energy: 369 kJ/mol
Entropy at 298.15 K (vibrations below 60 cm^-1 counted as 60): 386.8 J/(mol K)
Rotational constants (GHz): 3.412, 1.293, 1.041

17
NC(CC=O)CC=O C5H9NO2
H 0.98 -0.86 -0.32
H 1.42 -0.09 1.88
H 0.40 -1.35 2.03
O -0.75 -0.84 -2.38
C -1.13 -0.97 -0.01
H -1.93 -0.39 0.46
H -0.49 1.70 0.42
H 1.61 2.85 -0.36
H -0.06 1.22 -1.22
H -2.45 -1.62 -1.66
N 0.47 -0.39 1.70
O 2.56 1.26 0.42
C 0.22 -0.33 0.26
H -1.18 -1.96 0.45
C 0.23 1.13 -0.17
C -1.47 -1.15 -1.46
C 1.57 1.80 -0.02